Distorted molecules, calculated positions (pm) and forces (nN, ±0.014). Atoms in the order of the SMILES, hydrogens last

**C=CCOC/C=C/S**

Energy above the relaxed shape: 152 zJ

atom	x (pm)	y (pm)	z (pm)	Fx (nN)	Fy (nN)	Fz (nN)
C1	-71.5	-314.9	53.8	-9.422	4.184	0.832
C2	-144.2	-194.3	62.2	3.588	-5.612	-0.124
C3	-76.2	-64.5	58.0	3.180	-0.828	7.136
O4	69.1	-74.8	48.1	-4.063	-3.692	-0.009
C5	127.1	45.0	55.3	2.632	5.844	-3.965
C6	98.8	133.7	-75.4	0.336	-1.847	4.719
C7	41.5	251.1	-63.7	-0.770	0.918	0.084
S8	2.3	357.6	-196.3	-0.629	1.409	0.555
H9	-129.5	-407.0	56.9	0.600	0.216	0.142
H10	27.6	-315.6	38.8	5.243	-0.011	-0.779
H11	-250.9	-194.1	84.2	0.444	-0.038	-0.424
H12	-93.9	-12.8	160.1	0.110	-0.957	-1.971
H13	-115.6	-0.4	-9.4	-1.617	3.199	-4.174
H14	236.6	31.8	49.1	-0.646	-0.337	0.947
H15	100.9	110.1	141.5	0.003	-0.983	-0.185
H16	129.7	97.4	-168.4	0.708	-1.172	-1.937
H17	10.8	285.6	34.9	-0.065	0.362	-0.414
H18	47.5	282.7	-295.0	0.370	-0.658	-0.435

**C/C=C/C(=O)CP(C)C**

Energy above the relaxed shape: 282 zJ

atom	x (pm)	y (pm)	z (pm)	Fx (nN)	Fy (nN)	Fz (nN)
C1	261.1	38.3	252.7	-4.980	-11.518	-8.709
C2	175.6	77.4	130.0	14.327	3.941	3.468
C3	55.4	56.6	114.2	-12.951	-4.870	1.518
C4	-21.1	107.5	-0.4	-6.077	-4.184	4.939
O5	31.2	171.3	-81.1	3.626	5.041	-6.775
C6	-176.0	74.0	-10.9	1.801	0.778	2.710
P7	-208.7	-76.2	-110.9	0.528	0.521	-3.387
C8	-130.9	-14.1	-278.4	-3.765	-3.376	3.025
C9	-74.8	-194.2	-61.1	1.131	2.854	1.170
H10	346.7	-26.4	215.7	-1.556	0.985	0.722
H11	299.4	107.2	303.4	4.703	9.985	6.137
H12	198.4	-22.8	317.5	0.216	-0.218	0.203
H13	231.1	142.2	61.1	-0.590	-0.532	-0.232
H14	-1.4	-5.4	190.1	0.966	1.221	-1.459
H15	-224.6	165.4	-51.6	0.237	-1.372	0.094
H16	-219.5	51.7	91.3	0.847	0.695	-1.571
H17	-37.0	25.0	-261.5	3.159	1.160	0.151
H18	-199.1	55.7	-316.5	-1.220	2.032	-0.834
H19	-136.2	-99.0	-343.7	0.696	-0.739	-0.612
H20	-96.0	-214.6	46.4	0.931	-0.435	-1.217
H21	-80.4	-281.1	-123.4	-0.349	-0.902	-0.135
H22	26.9	-146.5	-77.4	-1.680	-1.069	0.790

**C=C(C)[C@H]1CCC=C1Cl**

Energy above the relaxed shape: 313 zJ

atom	x (pm)	y (pm)	z (pm)	Fx (nN)	Fy (nN)	Fz (nN)
C1	-79.4	-188.3	-160.5	-0.283	-0.560	0.205
C2	-68.4	-88.3	-71.9	4.432	-2.148	-1.704
C3	-175.3	2.9	-44.4	-8.027	-3.882	3.280
C4	71.9	-59.5	-6.1	-1.773	2.279	-9.087
C5	116.3	89.2	-55.0	6.583	-3.761	8.410
C6	98.0	167.8	76.5	-5.231	2.839	1.619
C7	79.9	74.3	193.7	-0.204	-7.073	-9.261
C8	66.4	-53.4	132.9	1.230	8.043	6.605
Cl9	30.4	-187.7	217.6	-0.910	-4.180	2.509
H10	-174.5	-211.3	-206.9	-0.081	0.411	-0.093
H11	-0.4	-258.1	-187.1	0.176	0.454	0.529
H12	-280.4	-36.4	-95.8	4.317	1.659	1.944
H13	-195.3	-4.6	69.5	0.165	0.775	-2.571
H14	-164.0	102.7	-69.3	0.848	3.068	-0.851
H15	140.8	-131.4	-49.3	0.099	-0.458	0.410
H16	232.9	88.7	-64.5	-3.338	-0.339	-0.758
H17	71.6	131.5	-134.8	-2.489	1.561	-4.250
H18	170.6	237.2	102.7	3.067	1.965	-0.206
H19	5.5	238.8	75.5	1.655	-1.941	-0.441
H20	70.3	86.6	294.5	-0.240	1.285	3.713

**COC(=O)[C@H]1COC(=O)[C@H]1c1ccc(N)cc1**

Energy above the relaxed shape: 301 zJ

atom	x (pm)	y (pm)	z (pm)	Fx (nN)	Fy (nN)	Fz (nN)
C1	-305.0	-131.0	-62.5	-0.035	-0.020	0.030
O2	-229.2	-23.9	-120.1	0.044	0.062	0.024
C3	-189.5	69.0	-32.0	-0.018	-0.138	0.055
O4	-220.0	68.7	84.5	0.016	0.037	-0.080
C5	-101.0	170.7	-98.6	-0.292	0.223	-0.200
C6	-65.3	287.7	-8.0	0.041	0.045	-0.046
O7	60.3	336.8	-57.5	0.074	0.000	0.233
C8	123.0	242.1	-131.8	-0.317	1.443	-1.200
O9	229.7	260.5	-182.3	-0.036	-0.094	0.152
C10	38.2	115.8	-136.9	-1.265	5.800	-2.272
C11	93.7	37.6	-35.8	-2.619	-17.832	-4.911
C12	72.2	-124.3	-72.1	1.056	4.195	2.280
C13	112.1	-223.7	16.1	-1.014	1.439	-2.221
C14	171.5	-190.5	137.9	0.920	1.728	1.792
N15	217.1	-289.9	224.4	-0.187	-0.061	-0.248
C16	191.0	-55.6	168.2	-0.019	-2.534	0.147
C17	150.9	43.2	79.3	2.678	5.701	4.991
H18	-394.3	-92.4	-14.2	0.011	-0.002	-0.011
H19	-244.4	-183.8	10.8	0.004	0.013	-0.012
H20	-330.9	-196.0	-145.2	0.000	-0.007	-0.014
H21	-150.7	206.0	-189.0	-0.005	-0.012	-0.032
H22	-53.7	255.2	95.2	0.012	-0.013	0.026
H23	-136.6	369.4	-12.6	-0.009	-0.014	-0.004
H24	39.6	76.7	-238.4	0.295	-0.580	0.464
H25	25.9	-152.1	-165.9	-0.006	0.279	-0.116
H26	98.1	-327.8	-10.0	-0.013	-0.067	-0.088
H27	169.8	-378.2	214.8	-0.005	-0.039	0.005
H28	223.4	-261.8	320.8	0.044	0.024	-0.011
H29	238.7	-28.0	261.3	-0.059	0.084	-0.140
H30	168.8	146.7	105.4	0.707	0.340	1.409